**Computed enthalpies of homolysis of C=C(C)c1ccn[nH]1 (isolated molecules, 298.15 K, ±0.5 kcal/mol)**

bond: radicals formed | enthalpy of homolysis (kcal/mol)
C-H: [CH2]C(=C)c1ccn[nH]1 + [H] | 89.0
C-C: C=[C]c1ccn[nH]1 + [CH3] | 95.6
N-H: C=C(C)C1=CC=N[N]1 + [H] | 100.1
C-H: [CH]=C(C)c1ccn[nH]1 + [H] | 112.4
C-H: C=C(C)c1c[c]n[nH]1 + [H] | 116.9
C-H: C=C(C)c1[c]cn[nH]1 + [H] | 120.2
C-C: C=[C]C + [c]1ccn[nH]1 | 121.1